Proton affinities (computed, isolated molecules, 298.15 K, from a machine-learned potential, ±2 kJ/mol):

O=C(Cc1ccccc1)C(=O)c1ccc(F)cc1

| ion formed | atom | proton affinity (kJ/mol) |
| --- | --- | --- |
| O=C(Cc1ccccc1)C(=[OH+])c1ccc(F)cc1 | O | 843 |
| O=C(C(=[OH+])Cc1ccccc1)c1ccc(F)cc1 | O | 825 |

c1cnc2c(c1)CCN2

| ion formed | atom | proton affinity (kJ/mol) |
| --- | --- | --- |
| c1c[nH+]c2c(c1)CCN2 | N | 967 |
| c1cnc2c(c1)CC[NH2+]2 | N | 906 |